Calculated positions (Å), a relaxed molecule. Atoms in the order of the SMILES, hydrogens last

**C#CC(=C)CO/C=C/CCl**

{"atoms": ["C", "C", "C", "C", "C", "O", "C", "C", "C", "Cl", "H", "H", "H", "H", "H", "H", "H", "H", "H"],
 "positions": [[-3.505, -0.916, -2.014], [-2.322, -1.069, -1.826], [-0.924, -1.195, -1.546], [-0.132, -2.026, -2.23], [-0.446, -0.314, -0.427], [0.944, -0.486, -0.25], [1.506, 0.253, 0.731], [0.901, 1.101, 1.567], [1.685, 1.824, 2.596], [1.705, 3.6, 2.282], [-4.544, -0.797, -2.198], [-0.536, -2.633, -3.025], [0.917, -2.096, -1.995], [-0.976, -0.572, 0.495], [-0.669, 0.732, -0.659], [2.573, 0.074, 0.779], [-0.16, 1.3, 1.519], [2.723, 1.503, 2.612], [1.261, 1.718, 3.59]]}